Geometry and vibrations (computed, gas phase, Å, at the energy minimum)

**CN(C)COC(=O)OCc1cccs1, C9H13NO3S**

27
CN(C)COC(=O)OCc1cccs1 C9H13NO3S
H 2.9034 -0.8848 -0.5743
H 0.0010 -0.4283 -1.6029
H 1.0681 -1.8399 -1.6615
O 1.3149 -1.0344 1.0536
O 1.9356 0.8638 -0.0175
H 0.9719 1.7924 -2.3882
C -1.5549 -0.1207 2.1008
C -2.7715 0.4915 2.2408
C 1.2764 0.1609 0.8941
H 3.5911 0.6689 -1.1583
H -4.8609 0.0904 1.6243
H -0.4524 1.1637 3.3606
C -3.3896 -1.3741 1.0292
N 2.0047 -0.0636 -2.2370
C 1.7318 1.1972 -2.9066
C 2.6885 0.0837 -1.0136
H -2.8948 1.4247 2.7704
C 0.8206 -0.9038 -2.1566
O 0.5517 1.0093 1.6275
S -1.7020 -1.5845 1.2071
C -3.8301 -0.2268 1.6257
H 0.4704 -1.1168 -3.1650
H 0.3221 -0.4171 3.1048
H -3.9698 -2.1035 0.4895
H 2.6480 1.7819 -2.9685
H 1.3833 0.9943 -3.9176
C -0.2575 0.3756 2.6391

Vibrational wavenumbers, cm⁻¹: 26, 31, 43, 81, 94, 103, 173, 204, 222, 240, 262, 277, 322, 370, 399, 464, 477, 521, 572, 623, 658, 682, 714, 722, 765, 807, 845, 855, 873, 878, 919, 927, 1005, 1059, 1068, 1077, 1099, 1101, 1116, 1126, 1191, 1208, 1258, 1265, 1294, 1325, 1361, 1381, 1394, 1404, 1431, 1448, 1470, 1476, 1486, 1490, 1500, 1510, 1515, 1532, 1578, 1781, 2981, 2996, 3085, 3086, 3093, 3104, 3127, 3138, 3153, 3176, 3207, 3225, 3251
Zero-point energy: 136.8 kcal/mol
Entropy at 298.15 K (vibrations below 60 cm^-1 counted as 60): 501.1 J/(mol K)
Rotational constants (GHz): 1.111, 0.356, 0.318

**COC(=O)COC(=O)OCC#N, C6H7NO5**

19
COC(=O)COC(=O)OCC#N C6H7NO5
O 0.1186 -1.3467 0.3779
C -1.2522 -1.8450 2.5646
H 2.0616 3.3598 -1.3636
O 1.2580 1.5616 -2.0229
H -0.1877 -1.7054 2.7351
O -1.4933 0.0913 -0.2895
H -1.8087 -1.6398 3.4731
H -0.2940 -0.4637 -1.8911
C -0.9224 -0.7759 0.5422
O 0.6514 1.7189 0.1403
H 2.9226 2.4965 -2.6696
C -0.6800 0.4270 -1.4010
H 3.0178 1.9162 -0.9826
C 2.3915 2.3922 -1.7314
O -1.7327 -0.9156 1.6012
C -1.4984 -3.2304 2.1447
H -1.3199 0.9746 -2.0863
C 0.4752 1.3067 -0.9723
N -1.7074 -4.3224 1.8312

Vibrational wavenumbers, cm⁻¹: 28, 43, 54, 79, 111, 145, 161, 218, 248, 258, 330, 336, 362, 386, 517, 579, 644, 703, 726, 800, 909, 920, 936, 1020, 1046, 1064, 1076, 1186, 1189, 1220, 1256, 1299, 1320, 1339, 1412, 1426, 1474, 1481, 1483, 1498, 1509, 1817, 1832, 2303, 3071, 3098, 3101, 3156, 3162, 3164, 3188
Zero-point energy: 86.7 kcal/mol
Entropy at 298.15 K (vibrations below 60 cm^-1 counted as 60): 466.3 J/(mol K)
Rotational constants (GHz): 2.790, 0.399, 0.398

**COC(=O)COC(=O)OCC(C)=O, C7H10O6**

23
COC(=O)COC(=O)OCC(C)=O C7H10O6
O -0.3967 0.5172 -0.5880
C 0.3645 -0.3931 -0.3981
C -0.5174 0.0429 2.3670
H -2.0607 -0.2064 4.4637
C 0.4227 -0.3443 -3.4940
H -2.8569 0.8214 3.2588
O 0.6407 -1.3772 -1.2494
H -2.1082 1.5638 4.7008
H 0.8239 1.3712 1.3668
H 2.0005 0.9411 -4.0863
C 1.6924 0.3994 -3.1983
H 2.4733 -0.2895 -2.8777
O -1.2218 -0.8839 2.0799
O -0.1931 -0.2214 -4.5267
O -0.7871 0.9554 3.3047
H 1.6094 0.2223 2.4718
H -1.1514 -1.0960 -2.2640
C -2.0416 0.7633 3.9742
H 1.5186 1.1021 -2.3828
C 0.8235 0.3469 1.7327
O 1.1099 -0.5732 0.6955
H -0.0348 -2.3307 -2.8852
C -0.1095 -1.3312 -2.4653

Vibrational wavenumbers, cm⁻¹: 23, 36, 43, 56, 84, 117, 146, 161, 171, 226, 258, 274, 331, 351, 363, 456, 478, 505, 578, 644, 699, 727, 781, 807, 864, 916, 954, 1006, 1021, 1059, 1072, 1105, 1186, 1189, 1219, 1248, 1268, 1298, 1312, 1341, 1388, 1398, 1423, 1461, 1474, 1476, 1483, 1486, 1498, 1509, 1784, 1807, 1829, 3049, 3070, 3094, 3096, 3122, 3155, 3158, 3158, 3169, 3187
Zero-point energy: 111.0 kcal/mol
Entropy at 298.15 K (vibrations below 60 cm^-1 counted as 60): 500.4 J/(mol K)
Rotational constants (GHz): 2.237, 0.331, 0.323

**COC(=O)COC(=O)OCP(C)C, C7H13O5P**

26
COC(=O)COC(=O)OCP(C)C C7H13O5P
H 1.6369 2.2896 -0.5844
C -0.5141 2.2859 2.5248
C -1.1707 -0.8263 -2.5651
C 0.7717 2.4946 0.0421
H -2.1785 -1.0645 -2.8940
O -0.2009 -3.0006 -2.5438
C -0.5803 -2.0548 -1.9065
H -0.5511 -0.5900 -3.4261
O 0.9460 0.4343 -1.6978
H 0.5462 3.5587 0.0069
H 1.0567 -3.2137 -0.2355
H -0.7361 3.3514 2.5693
H -0.5236 -4.0171 -0.1784
C 1.1361 0.2013 1.6408
H 1.2497 -0.2208 2.6391
H 0.2112 -0.1741 1.2018
C -0.1323 0.8230 -1.3331
H -1.2945 1.7786 1.9585
H 1.9776 -0.1251 1.0315
O -0.5730 -1.9786 -0.5753
H -0.5058 1.9038 3.5449
C 0.0201 -3.1113 0.0743
P 1.1459 2.0296 1.7869
O -1.3052 0.2942 -1.7037
H -0.0455 -2.9028 1.1358
O -0.3864 1.8348 -0.5132

Vibrational wavenumbers, cm⁻¹: 30, 41, 52, 68, 83, 99, 144, 174, 188, 200, 209, 229, 244, 265, 280, 322, 356, 374, 468, 580, 608, 670, 682, 710, 730, 737, 787, 802, 844, 868, 911, 930, 970, 976, 1019, 1053, 1066, 1166, 1186, 1222, 1272, 1307, 1310, 1320, 1327, 1342, 1367, 1402, 1458, 1462, 1473, 1474, 1480, 1482, 1488, 1496, 1507, 1800, 1809, 3032, 3036, 3068, 3077, 3099, 3120, 3126, 3128, 3132, 3143, 3153, 3159, 3182
Zero-point energy: 129.2 kcal/mol
Entropy at 298.15 K (vibrations below 60 cm^-1 counted as 60): 525.6 J/(mol K)
Rotational constants (GHz): 1.224, 0.415, 0.355

**COC(=O)COC(=O)OCS(C)(=O)=O, C6H10O7S**

24
COC(=O)COC(=O)OCS(C)(=O)=O C6H10O7S
H -1.4402 2.1202 1.2231
O 0.6986 -1.2800 -1.0879
H -0.5932 -0.1074 -4.0563
O -0.0604 1.6024 -1.0455
O 1.8217 -0.5680 0.7506
C 0.9422 -1.1948 0.2362
H -0.6102 -2.5876 2.6445
O -0.8632 0.2777 1.7840
S 0.4252 1.0524 -2.2750
O 0.0461 -1.9602 0.8499
H 1.0745 -2.0196 2.6571
O 1.2007 1.8438 -3.1818
H 1.6968 -0.8761 -2.8163
H -1.4363 -0.3646 -2.4873
O -0.2695 -0.1491 3.9152
H -0.3263 2.0965 2.6174
C 1.4336 -0.3790 -1.8870
H -1.6081 1.1857 -3.3598
H 2.3144 0.0038 -1.3745
C 0.0762 -1.8349 2.2695
C -1.1881 1.6262 2.1530
C -0.3668 -0.4705 2.7606
C -0.9446 0.3533 -3.1376
H -2.0232 1.6299 2.8481

Vibrational wavenumbers, cm⁻¹: 34, 40, 50, 57, 73, 104, 129, 180, 190, 203, 224, 249, 283, 302, 334, 351, 372, 450, 467, 521, 587, 614, 675, 702, 720, 790, 797, 872, 910, 962, 974, 1016, 1055, 1058, 1064, 1175, 1183, 1188, 1225, 1263, 1290, 1306, 1336, 1353, 1365, 1389, 1397, 1452, 1463, 1466, 1474, 1482, 1499, 1504, 1809, 1831, 3063, 3071, 3089, 3104, 3155, 3167, 3168, 3170, 3179, 3196
Zero-point energy: 111.8 kcal/mol
Entropy at 298.15 K (vibrations below 60 cm^-1 counted as 60): 522.5 J/(mol K)
Rotational constants (GHz): 1.162, 0.382, 0.329

**COC(=O)COC(=O)OC[S@@](C)=O, C6H10O6S**

23
COC(=O)COC(=O)OC[S@@](C)=O C6H10O6S
H -0.0528 -3.8147 0.4268
O 1.0082 0.8671 -1.6160
O -1.3074 1.0248 -0.1911
S -1.6526 -3.1512 2.0502
O 0.2457 0.7862 1.4353
H -1.3681 2.7534 -1.2154
H -1.4894 -3.0331 -0.3238
O -1.2901 -0.7990 0.9591
H 2.8541 3.9653 -2.4192
H 2.2856 2.4994 -3.2669
H 0.3258 -1.8233 1.7984
O -0.9295 -3.9576 3.0598
C -0.6826 0.3791 0.7950
C -0.7220 -1.5957 1.9913
C -1.1380 -3.7305 0.4340
H -0.8301 -1.1230 2.9651
C -0.6730 2.2361 -0.5607
C 0.6136 1.9575 -1.3086
H 3.1559 2.3447 -1.7298
O 1.2319 3.1079 -1.5841
H -0.4594 2.8531 0.3088
C 2.4671 2.9609 -2.3003
H -1.5930 -4.7073 0.2920

Vibrational wavenumbers, cm⁻¹: 12, 32, 42, 69, 99, 104, 145, 159, 162, 212, 225, 242, 269, 312, 335, 354, 368, 425, 578, 589, 684, 699, 729, 796, 814, 892, 916, 952, 976, 1016, 1021, 1061, 1067, 1116, 1187, 1190, 1216, 1220, 1254, 1299, 1305, 1332, 1368, 1423, 1458, 1469, 1474, 1483, 1496, 1498, 1508, 1814, 1828, 3046, 3069, 3071, 3098, 3145, 3154, 3156, 3160, 3162, 3189
Zero-point energy: 108.0 kcal/mol
Entropy at 298.15 K (vibrations below 60 cm^-1 counted as 60): 514.5 J/(mol K)
Rotational constants (GHz): 1.986, 0.255, 0.248